Computed acidities (gas phase, 298.15 K, ±0.6 kcal/mol):

C=CCNC=Cc1ccc(Cl)cc1

ion formed	atom	deprotonation enthalpy (kcal/mol)
C=CC[N-]C=Cc1ccc(Cl)cc1	N	350.6

NC(=O)NNc1c(C(F)(F)F)cnc2ccccc12

ion formed	atom	deprotonation enthalpy (kcal/mol)
NC(=O)N[N-]c1c(C(F)(F)F)cnc2ccccc12	N	326.1
NC(=O)[N-]Nc1c(C(F)(F)F)cnc2ccccc12	N	331.2
[NH-]C(=O)NNc1c(C(F)(F)F)cnc2ccccc12	N	340.9

CC(=O)NCCF

ion formed	atom	deprotonation enthalpy (kcal/mol)
CC(=O)[N-]CCF	N	355.7
[CH2-]C(=O)NCCF	C	373.5

NCCC(=O)c1cccc(O)c1

ion formed	atom	deprotonation enthalpy (kcal/mol)
NCCC(=O)c1cccc([O-])c1	O	340.9
NC[CH-]C(=O)c1cccc(O)c1	C	354.9
[NH-]CCC(=O)c1cccc(O)c1	N	386.2

CCCC=CC(=O)Cc1ccccc1

ion formed	atom	deprotonation enthalpy (kcal/mol)
CCCC=CC(=O)[CH-]c1ccccc1	C	347.9

CC(=O)OCNc1cccc(C(C)C)c1

ion formed	atom	deprotonation enthalpy (kcal/mol)
CC(=O)OC[N-]c1cccc(C(C)C)c1	N	357.7
[CH2-]C(=O)OCNc1cccc(C(C)C)c1	C	365.0

CC(=O)OOCC1CO1

ion formed	atom	deprotonation enthalpy (kcal/mol)
[CH2-]C(=O)OOCC1CO1	C	363.3

CC(=O)c1cc(C(F)(F)F)ccn1

ion formed	atom	deprotonation enthalpy (kcal/mol)
[CH2-]C(=O)c1cc(C(F)(F)F)ccn1	C	355.5

CCOC(NN)Oc1c(C(=O)O)nsc1Br

ion formed	atom	deprotonation enthalpy (kcal/mol)
CCOC(NN)Oc1c(C(=O)[O-])nsc1Br	O	326.6
CCOC(N[NH-])Oc1c(C(=O)O)nsc1Br	N	368.6

NC(=O)c1c[nH]c(Cc2ccccc2)n1

ion formed	atom	deprotonation enthalpy (kcal/mol)
NC(=O)c1c[n-]c(Cc2ccccc2)n1	N	336.8
[NH-]C(=O)c1c[nH]c(Cc2ccccc2)n1	N	367.1